## Enthalpies of homolysis (computed, isolated molecules, 298.15 K, machine-learned potential, ±0.03 eV)

### CNc1cc(Cl)c(S(C)(=O)=O)c(N)c1NC

bond: radicals formed; enthalpy of homolysis (eV)
C-N: CNc1cc(Cl)c(S(C)(=O)=O)c(N)c1[NH] + [CH3]; 2.684
C-S: CNc1cc(Cl)c([S](=O)=O)c(N)c1NC + [CH3]; 3.045
C-N: [CH3] + CNc1c([NH])cc(Cl)c(S(C)(=O)=O)c1N; 3.063
N-H: C[N]c1c(NC)cc(Cl)c(S(C)(=O)=O)c1N + [H]; 3.630
C-S: CNc1cc(Cl)[c]c(N)c1NC + C[S](=O)=O; 3.634
N-H: C[N]c1cc(Cl)c(S(C)(=O)=O)c(N)c1NC + [H]; 3.764
N-H: CNc1cc(Cl)c(S(C)(=O)=O)c([NH])c1NC + [H]; 3.897
C-Cl: CNc1c[c]c(S(C)(=O)=O)c(N)c1NC + [Cl]; 3.975
C-H: [CH2]Nc1cc(Cl)c(S(C)(=O)=O)c(N)c1NC + [H]; 3.984
C-H: [CH2]Nc1c(NC)cc(Cl)c(S(C)(=O)=O)c1N + [H]; 4.005
C-N: CNc1[c]c(N)c(S(C)(=O)=O)c(Cl)c1 + C[NH]; 4.321
C-N: C[NH] + CNc1[c]cc(Cl)c(S(C)(=O)=O)c1N; 4.376
C-H: [CH2]S(=O)(=O)c1c(Cl)cc(NC)c(NC)c1N + [H]; 4.474
C-N: CNc1[c]c(S(C)(=O)=O)c(Cl)cc1NC + [NH2]; 4.497
C-H: CNc1[c]c(Cl)c(S(C)(=O)=O)c(N)c1NC + [H]; 4.976

### CNc1cc(F)c2nc(S(C)(=O)=O)ccc2c1OC(F)(F)F

C-O: CNc1cc(F)c2nc(S(C)(=O)=O)ccc2c1[O] + F[C](F)F; 2.761
C-S: CNc1cc(F)c2nc([S](=O)=O)ccc2c1OC(F)(F)F + [CH3]; 3.177
C-N: [CH3] + CS(=O)(=O)c1ccc2c(OC(F)(F)F)c([NH])cc(F)c2n1; 3.231
C-S: CNc1cc(F)c2n[c]ccc2c1OC(F)(F)F + C[S](=O)=O; 3.312
N-H: C[N]c1cc(F)c2nc(S(C)(=O)=O)ccc2c1OC(F)(F)F + [H]; 3.986
C-H: [CH2]Nc1cc(F)c2nc(S(C)(=O)=O)ccc2c1OC(F)(F)F + [H]; 4.000
C-N: C[NH] + CS(=O)(=O)c1ccc2c(OC(F)(F)F)[c]cc(F)c2n1; 4.541
C-H: [CH2]S(=O)(=O)c1ccc2c(OC(F)(F)F)c(NC)cc(F)c2n1 + [H]; 4.544
C-O: CNc1[c]c2ccc(S(C)(=O)=O)nc2c(F)c1 + [O]C(F)(F)F; 4.759
C-H: CNc1cc(F)c2nc(S(C)(=O)=O)c[c]c2c1OC(F)(F)F + [H]; 4.932
C-H: CNc1[c]c(F)c2nc(S(C)(=O)=O)ccc2c1OC(F)(F)F + [H]; 5.022
C-H: CNc1cc(F)c2nc(S(C)(=O)=O)[c]cc2c1OC(F)(F)F + [H]; 5.023
C-F: CNc1c[c]c2nc(S(C)(=O)=O)ccc2c1OC(F)(F)F + [F]; 5.458
C-F: CNc1cc(F)c2nc(S(C)(=O)=O)ccc2c1O[C](F)F + [F]; 5.534

### CNc1cc(F)cc(NC(=O)c2ccccc2)c1

C-N: [CH3] + [NH]c1cc(F)cc(NC(=O)c2ccccc2)c1; 3.201
C-N: CNc1cc([NH])cc(F)c1 + O=[C]c1ccccc1; 3.635
N-H: C[N]c1cc(F)cc(NC(=O)c2ccccc2)c1 + [H]; 3.891
C-H: [CH2]Nc1cc(F)cc(NC(=O)c2ccccc2)c1 + [H]; 3.971
N-H: CNc1cc(F)cc([N]C(=O)c2ccccc2)c1 + [H]; 4.140
C-C: CNc1cc(F)cc(N[C]=O)c1 + [c]1ccccc1; 4.368
C-N: C[NH] + O=C(Nc1c[c]cc(F)c1)c1ccccc1; 4.433
C-N: CNc1c[c]cc(F)c1 + [NH]C(=O)c1ccccc1; 4.736
C-H: CNc1cc(F)cc(NC(=O)c2[c]cccc2)c1 + [H]; 4.783
C-H: CNc1cc(F)cc(NC(=O)c2c[c]ccc2)c1 + [H]; 4.893
C-H: CNc1cc(F)cc(NC(=O)c2cc[c]cc2)c1 + [H]; 4.897
C-H: CNc1[c]c(NC(=O)c2ccccc2)cc(F)c1 + [H]; 4.934
C-H: CNc1[c]c(F)cc(NC(=O)c2ccccc2)c1 + [H]; 5.035
C-H: CNc1cc(F)[c]c(NC(=O)c2ccccc2)c1 + [H]; 5.068
C-F: CNc1c[c]cc(NC(=O)c2ccccc2)c1 + [F]; 5.496